Reaction enthalpies from bond strengths, computed (isolated molecules, 298.15 K, bond dissociation enthalpies in kJ/mol, from a machine-learned potential, ±2 kJ/mol)

NC(=O)N1CCC(Cl)CC1 + N (ammonia) -> NC(N)=O (urea) + ClC1CCNCC1; broken C-N in NC(=O)N1CCC(Cl)CC1 375.7, N-H in N (ammonia) 448.6; formed C-N in NC(N)=O (urea) 405.5, N-H in ClC1CCNCC1 400.1; ΔH 824.3 - 805.6 = 18.7 kJ/mol

NC(=O)N1CCC(F)CC1 + F (hydrogen fluoride) -> FF (fluorine) + NC(=O)N1CCCCC1; broken F-C in NC(=O)N1CCC(F)CC1 482.6, F-H in F (hydrogen fluoride) 570.3; formed F-F in FF (fluorine) 160.4, C-H in NC(=O)N1CCCCC1 413.8; ΔH 1052.9 - 574.2 = 478.7 kJ/mol

NC(=O)N1CCC([N+](=O)[O-])CC1 + N (ammonia) -> N[N+](=O)[O-] + NC(=O)N1CCCCC1; broken N-C in NC(=O)N1CCC([N+](=O)[O-])CC1 257.4, N-H in N (ammonia) 448.6; formed N-N in N[N+](=O)[O-] 215.4, C-H in NC(=O)N1CCCCC1 413.8; ΔH 706.0 - 629.2 = 76.8 kJ/mol

NC1CCN(F)CC1 + [H][H] (hydrogen) -> NC1CCNCC1 + F (hydrogen fluoride); broken N-F in NC1CCN(F)CC1 303.2, H-H in [H][H] (hydrogen) 435.4; formed N-H in NC1CCNCC1 398.0, F-H in F (hydrogen fluoride) 570.3; ΔH 738.6 - 968.3 = -229.7 kJ/mol

NC1CCN(N)CC1 + BrBr (bromine) -> NN1CCC(Br)CC1 + NBr; broken C-N in NC1CCN(N)CC1 362.6, Br-Br in BrBr (bromine) 192.5; formed C-Br in NN1CCC(Br)CC1 300.7, N-Br in NBr 217.8; ΔH 555.1 - 518.5 = 36.6 kJ/mol